Tautomeric equilibria, computed (isolated molecules, 298.15 K, machine-learned potential, ±1.9 kJ/mol)

| tautomer A | tautomer B | ΔH (A to B) (kJ/mol) | ΔG (A to B) (kJ/mol) | B at equilibrium (%) |
| --- | --- | --- | --- | --- |
| N=C(O)C(=CCF)C1CC1 | NC(=O)C(=CCF)C1CC1 | -54.7 | -54.5 | >99 |